## Reaction thermochemistry, computed (isolated molecules, 298.15 K, from a machine-learned potential, ±0.9 kcal/mol)

reaction: reaction enthalpy (kcal/mol)
Nc1cccc(C(=O)OCCc2ccccc2[N+](=O)[O-])c1 + O → Nc1cccc(C(=O)OCCc2ccccc2)c1 + O[N+](=O)[O-]: 28.4
Cc1cccc(N)c1 + O=COCCc1ccccc1 → Nc1cccc(C(=O)OCCc2ccccc2)c1 + C: -10.6
Nc1cccc(C(=O)OC(Cl)Cl)c1 + Cl → Nc1cccc(C(=O)OCCl)c1 + ClCl: 25.5
Nc1cccc(C(=O)OCCl)c1[N+](=O)[O-] + O → Nc1cccc(C(=O)OCCl)c1 + O[N+](=O)[O-]: 24.7
Cc1cccc(N)c1 + O=COCF → Nc1cccc(C(=O)OCF)c1 + C: -10.9
Nc1cccc(C(=O)O)c1 + OCF → Nc1cccc(C(=O)OCF)c1 + O: 0.2
Nc1cc(C(=O)OCO)ccc1Cl + Cl → Nc1cccc(C(=O)OCO)c1 + ClCl: 30.4
Nc1cccc(C(=O)OC(O)Cl)c1 + Cl → Nc1cccc(C(=O)OCO)c1 + ClCl: 30.0
Nc1cccc(C(=O)O)c1 + O=[N+]([O-])CO → Nc1cccc(C(=O)OC[N+](=O)[O-])c1 + O: -0.2
Nc1cc(Cl)cc(C(=O)OC[N+](=O)[O-])c1 + Cl → Nc1cccc(C(=O)OC[N+](=O)[O-])c1 + ClCl: 28.8
Nc1cc(C(=O)OCc2ccccc2)ccc1[N+](=O)[O-] + O → Nc1cccc(C(=O)OCc2ccccc2)c1 + O[N+](=O)[O-]: 31.4
Nc1cccc(C(=O)OC(Cl)c2ccccc2)c1 + Cl → Nc1cccc(C(=O)OCc2ccccc2)c1 + ClCl: 29.4
O=C(O)COC(=O)c1cc(C(=O)O)cc([N+](=O)[O-])c1 + O → O=C(O)COC(=O)c1cccc(C(=O)O)c1 + O[N+](=O)[O-]: 27.8
O=C(O)c1cccc(C(=O)OC(Cl)C(=O)O)c1 + Cl → O=C(O)COC(=O)c1cccc(C(=O)O)c1 + ClCl: 24.2
CNC(=O)COC(=O)c1cccc(C(F)(F)F)c1 + O → O=C(O)COC(=O)c1cccc(C(F)(F)F)c1 + CN: 8.1
CC(=O)O + COC(=O)c1cccc(C(F)(F)F)c1 → O=C(O)COC(=O)c1cccc(C(F)(F)F)c1 + C: -0.7
O=C(O)CO + O=C(O)c1cccc(C2CC2)c1 → O=C(O)COC(=O)c1cccc(C2CC2)c1 + O: -1.0
COC(=O)COC(=O)c1cccc(C2CC2)c1 + O → O=C(O)COC(=O)c1cccc(C2CC2)c1 + CO: 5.3
COC(=O)c1cccc(Cl)c1 + O=C=O → O=C(O)COC(=O)c1cccc(Cl)c1: 8.1
O=C(OC(Cl)C(=O)O)c1cccc(Cl)c1 + Cl → O=C(O)COC(=O)c1cccc(Cl)c1 + ClCl: 24.3
O=C(O)COC(=O)c1cc(F)cc([N+](=O)[O-])c1 + O → O=C(O)COC(=O)c1cccc(F)c1 + O[N+](=O)[O-]: 28.1
COC(=O)COC(=O)c1cccc(F)c1 + O → O=C(O)COC(=O)c1cccc(F)c1 + CO: 5.2
O=C(O)COC(=O)c1cc(Cl)cc([N+](=O)[O-])c1 + Cl → O=C(O)COC(=O)c1cccc([N+](=O)[O-])c1 + ClCl: 27.3
CCOC(=O)c1cccc([N+](=O)[O-])c1 + O=CO → O=C(O)COC(=O)c1cccc([N+](=O)[O-])c1 + C: -5.2